Bond dissociation enthalpies (computed, isolated molecules, 298.15 K, machine-learned potential, ±0.5 kcal/mol):

c1ncc2nc[nH]c2n1:

| bond | radicals formed | bond dissociation enthalpy (kcal/mol) |
| --- | --- | --- |
| N-H | C1=Nc2cncnc2[N]1 + [H] | 106.8 |
| C-H | [c]1ncnc2[nH]cnc12 + [H] | 107.4 |
| C-H | [c]1ncc2nc[nH]c2n1 + [H] | 109.7 |
| C-H | [c]1nc2cncnc2[nH]1 + [H] | 115.8 |

NCc1cccc(CO)n1:

| bond | radicals formed | bond dissociation enthalpy (kcal/mol) |
| --- | --- | --- |
| C-N | [NH2] + [CH2]c1cccc(CO)n1 | 74.3 |
| C-H | N[CH]c1cccc(CO)n1 + [H] | 76.8 |
| C-H | NCc1cccc([CH]O)n1 + [H] | 79.8 |
| C-O | [CH2]c1cccc(CN)n1 + [OH] | 84.6 |
| C-C | [CH2]N + OCc1ccc[c]n1 | 93.3 |
| C-C | NCc1ccc[c]n1 + [CH2]O | 97.4 |
| N-H | [NH]Cc1cccc(CO)n1 + [H] | 99.5 |
| O-H | NCc1cccc(C[O])n1 + [H] | 106.3 |
| C-H | NCc1c[c]cc(CO)n1 + [H] | 111.9 |
| C-H | NCc1cc[c]c(CO)n1 + [H] | 113.5 |
| C-H | NCc1[c]ccc(CO)n1 + [H] | 113.7 |

CSCC1CC1:

| bond | radicals formed | bond dissociation enthalpy (kcal/mol) |
| --- | --- | --- |
| C-S | C[S] + [CH2]C1CC1 | 70.2 |
| C-S | [CH3] + [S]CC1CC1 | 73.5 |
| C-C | [CH2]SC + [CH]1CC1 | 90.9 |
| C-H | CS[CH]C1CC1 + [H] | 91.9 |
| C-H | [CH2]SCC1CC1 + [H] | 93.7 |
| C-H | CSC[C]1CC1 + [H] | 106.7 |
| C-H | CSCC1[CH]C1 + [H] | 108.7 |